**Calculated geometry (gas phase, Å, at the energy minimum)**

**CSc1ccc2cccnc2c1, C10H9NS**

Rotational constants (GHz): 2.128, 0.503, 0.408

21
CSc1ccc2cccnc2c1
C -0.17 -0.76 -0.52
H 1.26 1.75 -2.30
H -0.10 -2.89 -3.98
C -0.39 1.07 3.20
H 0.52 2.80 2.32
C -0.24 -0.12 0.74
C 0.24 1.20 0.90
C -0.84 -0.24 2.95
C 0.85 1.24 -1.45
C -0.18 -2.41 -3.01
S 0.51 -0.77 -3.21
H -1.22 -2.36 -2.72
H -0.47 1.48 4.20
N -0.79 -0.83 1.77
C 0.16 1.79 2.17
H -1.28 -0.82 3.75
H 1.15 2.87 -0.12
H -0.56 -1.76 -0.59
C 0.36 -0.09 -1.60
H 0.39 -2.98 -2.28
C 0.79 1.86 -0.23

**Cc1ccc2ccc(Br)nc2c1, C10H8BrN**

Rotational constants (GHz): 1.952, 0.323, 0.278

20
Cc1ccc2ccc(Br)nc2c1
C 1.57 1.20 2.50
C -0.74 -1.11 -0.09
C 0.04 -0.32 0.79
H -2.59 -1.01 -2.72
H -1.16 -1.91 -3.19
H 0.90 2.14 -1.42
H 2.15 1.74 3.22
H -0.47 0.73 -2.90
H 1.89 2.54 0.87
H -2.14 -2.46 -1.83
H -1.18 -2.02 0.32
C -0.93 -0.75 -1.40
C 0.44 1.23 -1.05
C 0.64 0.86 0.30
Br 1.12 -0.59 4.65
C -1.75 -1.58 -2.33
N 0.19 -0.74 2.08
C 0.92 -0.01 2.86
C -0.32 0.44 -1.87
C 1.42 1.62 1.21

**Cc1ccc2ccc(C(=O)O)cc2n1, C11H9NO2**

Rotational constants (GHz): 1.745, 0.400, 0.326

23
Cc1ccc2ccc(C(=O)O)cc2n1
H 2.50 -0.48 1.85
C -2.23 -0.12 0.99
H -4.16 -0.99 1.31
C 2.56 0.45 -2.66
H 2.34 0.83 -4.47
C -0.23 0.04 -0.13
C -1.56 -0.40 2.21
C 2.57 -0.05 -0.24
C -3.73 -0.05 0.97
H 3.65 -0.08 -0.32
H -0.15 0.46 -2.24
C 0.44 0.26 -1.36
H 0.34 -0.67 3.15
C 1.93 -0.27 0.95
H -4.09 0.73 1.65
O 3.76 0.42 -2.76
H -2.14 -0.56 3.11
C 0.52 -0.23 1.03
N -1.60 0.09 -0.14
C -0.20 -0.45 2.23
H -4.08 0.16 -0.03
C 1.81 0.22 -1.40
O 1.75 0.69 -3.72

**Cc1ccc2ccc(CN)cc2n1, C11H12N2**

Rotational constants (GHz): 2.105, 0.457, 0.384

25
Cc1ccc2ccc(CN)cc2n1
H -4.20 -0.28 -0.40
C -1.29 0.01 -1.86
N -4.00 -0.92 -1.16
C 1.88 1.55 -0.64
C 3.14 0.47 2.76
H 3.21 1.44 3.25
H -2.69 -2.45 -1.65
H 2.71 -0.25 3.44
C -2.82 -1.72 -0.84
H 2.15 2.21 -1.45
C -1.59 -0.85 -0.77
H -1.97 0.04 -2.70
H -2.90 -2.29 0.09
C -0.76 -0.89 0.32
H 0.06 1.45 -2.67
C -0.17 0.79 -1.84
C 2.28 0.57 1.53
H -0.96 -1.53 1.16
H 3.57 2.03 0.58
C 0.71 0.76 -0.72
N 1.20 -0.17 1.48
H 4.15 0.16 2.50
C 2.66 1.45 0.48
C 0.41 -0.09 0.37
H -4.81 -1.51 -1.26

**Cc1ccc2ccc(CO)cc2n1, C11H11NO**

Rotational constants (GHz): 2.093, 0.454, 0.383

24
Cc1ccc2ccc(CO)cc2n1
C -0.83 -1.08 0.16
C 0.36 1.91 1.72
C -0.62 -1.86 -0.95
C 1.63 1.66 -0.31
C 1.10 -0.33 -1.71
C 0.36 -1.47 -1.90
H -0.26 3.71 2.72
H -0.72 2.20 3.54
H -2.62 -2.33 -2.49
H -0.74 -3.98 -1.21
H 0.95 2.79 3.59
H -1.58 -1.35 0.90
O -2.06 -3.11 -2.45
C 0.06 2.70 2.97
C -1.41 -3.11 -1.19
C 1.36 2.37 0.83
H 1.85 -0.03 -2.43
C 0.90 0.48 -0.56
H 0.51 -2.08 -2.78
H -2.12 -3.26 -0.38
N -0.34 0.82 1.51
C -0.08 0.10 0.38
H 1.90 3.28 1.06
H 2.39 1.98 -1.01

**Cc1ccc2ccc(Cc3ccccc3)cc2n1, C17H15N**

Rotational constants (GHz): 1.223, 0.186, 0.181

33
Cc1ccc2ccc(Cc3ccccc3)cc2n1
C -2.46 -1.04 -3.15
H 2.85 0.22 5.53
H 4.23 0.07 0.84
H 2.63 1.91 5.07
C 2.21 0.90 4.96
C -0.32 -0.56 1.16
N 1.00 0.18 3.01
C -2.17 -0.47 -1.91
H -3.03 -0.69 -5.18
C -1.78 -1.33 -0.73
C 2.17 0.50 3.52
C 3.33 0.10 1.45
C -2.23 0.92 -1.77
H -1.76 -2.38 -1.05
C 0.71 -1.01 -0.97
C -2.81 -0.24 -4.23
H -1.18 -0.50 1.82
H 0.61 -1.31 -2.00
C 3.37 0.48 2.76
C -2.59 1.72 -2.85
H -2.40 -2.11 -3.26
H -2.64 2.79 -2.73
H 2.82 -0.72 -1.11
H 1.21 0.88 5.38
C -0.44 -0.96 -0.14
C 1.94 -0.67 -0.47
H -3.16 1.76 -4.92
H -2.00 1.37 -0.82
C 0.94 -0.20 1.70
H 4.30 0.76 3.23
C 2.09 -0.26 0.87
H -2.54 -1.25 0.05
C -2.88 1.14 -4.08